**Computed enthalpies of isomers (gas phase, 298.15 K)**

**C13H20BrN3O3 (±0.3 kcal/mol)**

isomer	ΔH relative to the lowest isomer listed (kcal/mol)
CC(C)(CNN)c1ccc(CO/C=N/O)c(OCBr)c1	0.0
CC(C)(CNN)c1ccc(CO/C=N\O)c(OCBr)c1	2.0

**C7H11BrO (±0.19 kcal/mol)**

isomer	ΔH relative to the lowest isomer listed (kcal/mol)
C=C[C@H]1CCC[C@H](Br)O1	0.0
C=C[C@H]1CCC[C@@H](Br)O1	3.2

**C3H4N2OS (±0.3 kcal/mol)**

isomer	ΔH relative to the lowest isomer listed (kcal/mol)
Nc1nc(O)cs1	0.0
Nc1csc(O)n1	0.9
Oc1c[nH]c(S)n1	5.5
OCc1ncns1	9.3
Oc1cc(S)n[nH]1	19.6
Cc1snnc1O	22.3
OCc1nncs1	25.2
CSc1ncon1	33.1
Nc1cc(S)on1	35.6
COc1cnns1	41.8
ONc1nccs1	42.6
N#C[C@H](CS)N=O	68.2

**C4H6Br2 (±0.16 kcal/mol)**

isomer	ΔH relative to the lowest isomer listed (kcal/mol)
BrC/C=C/CBr	0.0
BrC/C=C\CBr	1.3